Bonds broken and formed (computed, isolated molecules, 298.15 K, bond dissociation enthalpies in kJ/mol, from a machine-learned potential, ±2 kJ/mol)

COc1ccccc1C + S -> CS + COc1ccccc1: ΔH 31.9 kJ/mol
  broken: C-C in COc1ccccc1C 433.2, S-H in S 380.5
  formed: C-S in CS 311.1, C-H in COc1ccccc1 470.7

COc1ccccc1C(C)C + N -> CN + CC(C)c1ccccc1O: ΔH 3.1 kJ/mol
  broken: C-O in COc1ccccc1C(C)C 262.7, N-H in N 448.6
  formed: C-N in CN 352.4, O-H in CC(C)c1ccccc1O 355.8